Bonds broken and formed, computed (isolated molecules, 298.15 K, bond dissociation enthalpies in kJ/mol, ±3 kJ/mol):

CN(C)COC(=O)NCC(C)(C)C + F → CF + CC(C)CNC(=O)OCN(C)C: ΔH 74 kJ/mol
  broken: C-C in CN(C)COC(=O)NCC(C)(C)C 373, F-H in F 570
  formed: C-F in CF 461, C-H in CC(C)CNC(=O)OCN(C)C 408

COC(O)(Cc1ccc(F)cc1)C1CO1 + O → OCc1ccc(F)cc1 + COC(O)C1CO1: ΔH 79 kJ/mol
  broken: C-C in COC(O)(Cc1ccc(F)cc1)C1CO1 320, O-H in O 496
  formed: C-O in OCc1ccc(F)cc1 337, C-H in COC(O)C1CO1 400